Computed bond strengths (gas phase, 298.15 K, machine-learned potential, ±0.5 kcal/mol)

CC(C)C(C)C=O

bond: radicals formed | bond dissociation enthalpy (kcal/mol)
- C-H: [CH2]C(C)C(C)C=O + hydrogen atom ([H]) | 101.5
- C-H: [CH2]C(C=O)C(C)C + hydrogen atom ([H]) | 100.9
- C-H: C[C](C)C(C)C=O + hydrogen atom ([H]) | 96.3
- C-H: CC(C)C(C)[C]=O + hydrogen atom ([H]) | 88.8
- C-C: methyl radical ([CH3]) + C[CH]C(C)C=O | 87.5
- C-H: C[C](C=O)C(C)C + hydrogen atom ([H]) | 86.3
- C-C: C[CH]C(C)C + formyl radical ([CH]=O) | 81.8
- C-C: CC(C)[CH]C=O + methyl radical ([CH3]) | 79.3
- C-C: isopropyl radical (C[CH]C) + C[CH]C=O | 76.3

CC(C)C(C=O)CB(O)O

- B-O: CC(C)C(C=O)C[B]O + hydroxyl radical ([OH]) | 150.1
- O-H: CC(C)C(C=O)CB([O])O + hydrogen atom ([H]) | 115.4
- C-B: [CH2]C(C=O)C(C)C + O[B]O | 105.1
- C-H: [CH2]C(C)C(C=O)CB(O)O + hydrogen atom ([H]) | 103.3
- C-H: C[C](C)C(C=O)CB(O)O + hydrogen atom ([H]) | 97.5
- C-H: CC(C)C([CH]B(O)O)C=O + hydrogen atom ([H]) | 94.7
- C-H: CC(C)C([C]=O)CB(O)O + hydrogen atom ([H]) | 91.1
- C-C: methyl radical ([CH3]) + C[CH]C(C=O)CB(O)O | 88.2
- C-C: CC(C)[CH]CB(O)O + formyl radical ([CH]=O) | 83.3
- C-H: CC(C)[C](C=O)CB(O)O + hydrogen atom ([H]) | 82.5
- C-C: CC(C)[CH]C=O + [CH2]B(O)O | 76.9
- C-C: isopropyl radical (C[CH]C) + O=C[CH]CB(O)O | 73.5

CC(C)C(C=O)Cc1ccc(N)cc1

- C-H: CC(C)C(C=O)Cc1c[c]c(N)cc1 + hydrogen atom ([H]) | 113.0
- C-H: CC(C)C(C=O)Cc1[c]cc(N)cc1 + hydrogen atom ([H]) | 112.6
- C-N: CC(C)C(C=O)Cc1cc[c]cc1 + amino radical ([NH2]) | 103.8
- C-C: [CH2]C(C=O)C(C)C + Nc1cc[c]cc1 | 102.9
- C-H: [CH2]C(C)C(C=O)Cc1ccc(N)cc1 + hydrogen atom ([H]) | 101.1
- C-H: C[C](C)C(C=O)Cc1ccc(N)cc1 + hydrogen atom ([H]) | 95.0
- N-H: CC(C)C(C=O)Cc1ccc([NH])cc1 + hydrogen atom ([H]) | 90.0
- C-H: CC(C)C([C]=O)Cc1ccc(N)cc1 + hydrogen atom ([H]) | 88.2
- C-H: CC(C)[C](C=O)Cc1ccc(N)cc1 + hydrogen atom ([H]) | 87.5
- C-C: methyl radical ([CH3]) + C[CH]C(C=O)Cc1ccc(N)cc1 | 87.1
- C-H: CC(C)C([CH]c1ccc(N)cc1)C=O + hydrogen atom ([H]) | 85.5
- C-C: CC(C)[CH]Cc1ccc(N)cc1 + formyl radical ([CH]=O) | 82.0
- C-C: isopropyl radical (C[CH]C) + Nc1ccc(C[CH]C=O)cc1 | 76.6
- C-C: CC(C)[CH]C=O + [CH2]c1ccc(N)cc1 | 66.0

CC(C)C(C=O)Cc1ccco1

- C-H: CC(C)C(C=O)Cc1[c]cco1 + hydrogen atom ([H]) | 120.0
- C-H: CC(C)C(C=O)Cc1cc[c]o1 + hydrogen atom ([H]) | 119.8
- C-H: CC(C)C(C=O)Cc1c[c]co1 + hydrogen atom ([H]) | 119.8
- C-C: [CH2]C(C=O)C(C)C + [c]1ccco1 | 111.7
- C-H: [CH2]C(C)C(C=O)Cc1ccco1 + hydrogen atom ([H]) | 100.9
- C-H: C[C](C)C(C=O)Cc1ccco1 + hydrogen atom ([H]) | 94.8
- C-H: CC(C)C([C]=O)Cc1ccco1 + hydrogen atom ([H]) | 89.4
- C-H: CC(C)[C](C=O)Cc1ccco1 + hydrogen atom ([H]) | 87.4
- C-C: methyl radical ([CH3]) + C[CH]C(C=O)Cc1ccco1 | 87.3
- C-H: CC(C)C([CH]c1ccco1)C=O + hydrogen atom ([H]) | 84.4
- C-C: CC(C)[CH]Cc1ccco1 + formyl radical ([CH]=O) | 83.1
- C-C: isopropyl radical (C[CH]C) + O=C[CH]Cc1ccco1 | 78.0
- C-C: CC(C)[CH]C=O + [CH2]c1ccco1 | 64.1

CC(C)CC(C=O)P(C)C

- C-H: [CH2]C(C)CC(C=O)P(C)C + hydrogen atom ([H]) | 101.3
- C-H: CC(C)[CH]C(C=O)P(C)C + hydrogen atom ([H]) | 97.2
- C-H: [CH2]P(C)C(C=O)CC(C)C + hydrogen atom ([H]) | 96.4
- C-H: C[C](C)CC(C=O)P(C)C + hydrogen atom ([H]) | 96.3
- C-H: CC(C)CC([C]=O)P(C)C + hydrogen atom ([H]) | 88.7
- C-C: methyl radical ([CH3]) + C[CH]CC(C=O)P(C)C | 88.3
- C-C: isopropyl radical (C[CH]C) + [CH2]C(C=O)P(C)C | 85.5
- C-H: CC(C)C[C](C=O)P(C)C + hydrogen atom ([H]) | 84.5
- C-C: CC(C)C[CH]P(C)C + formyl radical ([CH]=O) | 78.4
- C-C: [CH2]C(C)C + CP(C)[CH]C=O | 75.7
- C-P: C[P]C(C=O)CC(C)C + methyl radical ([CH3]) | 73.3
- C-P: CC(C)C[CH]C=O + C[P]C | 62.3

CC(C=O)B(O)O

- B-O: CC([B]O)C=O + hydroxyl radical ([OH]) | 151.6
- O-H: CC(C=O)B([O])O + hydrogen atom ([H]) | 117.7
- C-H: [CH2]C(C=O)B(O)O + hydrogen atom ([H]) | 100.8
- C-B: C[CH]C=O + O[B]O | 95.0
- C-H: CC([C]=O)B(O)O + hydrogen atom ([H]) | 89.9
- C-H: C[C](C=O)B(O)O + hydrogen atom ([H]) | 89.8
- C-C: C[CH]B(O)O + formyl radical ([CH]=O) | 80.2
- C-C: methyl radical ([CH3]) + O=C[CH]B(O)O | 78.2

CC(C=O)C(=O)O

- O-H: CC(C=O)C([O])=O + hydrogen atom ([H]) | 110.5
- C-O: CC([C]=O)C=O + hydroxyl radical ([OH]) | 109.0
- C-H: [CH2]C(C=O)C(=O)O + hydrogen atom ([H]) | 102.9
- C-H: CC([C]=O)C(=O)O + hydrogen atom ([H]) | 90.6
- C-H: C[C](C=O)C(=O)O + hydrogen atom ([H]) | 85.7
- C-C: methyl radical ([CH3]) + O=C[CH]C(=O)O | 80.8
- C-C: C[CH]C=O + O=[C]O | 80.0
- C-C: C[CH]C(=O)O + formyl radical ([CH]=O) | 74.1

CC(C=O)C(C)(C)C

- C-H: [CH2]C(C)(C)C(C)C=O + hydrogen atom ([H]) | 102.0
- C-H: [CH2]C(C=O)C(C)(C)C + hydrogen atom ([H]) | 101.0
- C-H: CC([C]=O)C(C)(C)C + hydrogen atom ([H]) | 87.6
- C-H: C[C](C=O)C(C)(C)C + hydrogen atom ([H]) | 87.0
- C-C: C[C](C)C(C)C=O + methyl radical ([CH3]) | 85.0
- C-C: C[CH]C(C)(C)C + formyl radical ([CH]=O) | 80.7
- C-C: methyl radical ([CH3]) + CC(C)(C)[CH]C=O | 78.7
- C-C: C[CH]C=O + tert-butyl radical (C[C](C)C) | 73.4